## Calculated tautomeric equilibria (isolated molecules, 298.15 K, ±0.5 kcal/mol)

{"tautomer_a": "CC(=O)NC1C=COC=C1", "tautomer_b": "CC(O)=NC1C=COC=C1", "delta_h_a_to_b_kcal_per_mol": 14.5, "delta_g_a_to_b_kcal_per_mol": 15.0, "b_at_equilibrium": "<1"}
{"tautomer_a": "CC(=O)NC1C=COC=C1", "tautomer_b": "C=C(O)NC1C=COC=C1", "delta_h_a_to_b_kcal_per_mol": 24.5, "delta_g_a_to_b_kcal_per_mol": 25.4, "b_at_equilibrium": "<1"}
{"tautomer_a": "O=C1CCC(O)CC1[N+](=O)[O-]", "tautomer_b": "O=[N+]([O-])C1=C(O)CCC(O)C1", "delta_h_a_to_b_kcal_per_mol": -2.0, "delta_g_a_to_b_kcal_per_mol": -1.1, "b_at_equilibrium": 87}
{"tautomer_a": "O=C1CCC(O)CC1[N+](=O)[O-]", "tautomer_b": "O=C1CCC(O)CC1=[N+]([O-])O", "delta_h_a_to_b_kcal_per_mol": 2.0, "delta_g_a_to_b_kcal_per_mol": 2.8, "b_at_equilibrium": "<1"}
{"tautomer_a": "O=C1CCC(O)CC1[N+](=O)[O-]", "tautomer_b": "O=[N+]([O-])C1CC(O)CC=C1O", "delta_h_a_to_b_kcal_per_mol": 6.7, "delta_g_a_to_b_kcal_per_mol": 7.1, "b_at_equilibrium": "<1"}
{"tautomer_a": "O=C1CCC(O)CC1[N+](=O)[O-]", "tautomer_b": "[O-][N+](O)=C1CC(O)CC=C1O", "delta_h_a_to_b_kcal_per_mol": 12.2, "delta_g_a_to_b_kcal_per_mol": 12.3, "b_at_equilibrium": "<1"}
{"tautomer_a": "COC(=O)C(O)S(C)(=O)=O", "tautomer_b": "COC(O)C(=O)S(C)(=O)=O", "delta_h_a_to_b_kcal_per_mol": 20.7, "delta_g_a_to_b_kcal_per_mol": 20.4, "b_at_equilibrium": "<1"}
{"tautomer_a": "COC(=O)C(O)S(C)(=O)=O", "tautomer_b": "COC(O)=C(O)S(C)(=O)=O", "delta_h_a_to_b_kcal_per_mol": 19.8, "delta_g_a_to_b_kcal_per_mol": 19.8, "b_at_equilibrium": "<1"}
{"tautomer_a": "Cc1ccc(CC=N)cc1", "tautomer_b": "Cc1ccc(C=CN)cc1", "delta_h_a_to_b_kcal_per_mol": -1.2, "delta_g_a_to_b_kcal_per_mol": -0.9, "b_at_equilibrium": 82}